Computed conformers (isolated molecules, atoms numbered as in the SMILES, hydrogens last, ±0.1 kcal/mol):

**Fc1ccc(/C=C/C=C\C=C/Cl)cc1**

{"conformer": "1", "shape": "C4-C5-C6-C7 -3°; C6-C7-C8-C9 -180°; C8-C9-C10-C11 -179°", "relative_energy_kcal_per_mol": 0.00}
{"conformer": "2", "shape": "C4-C5-C6-C7 166°; C6-C7-C8-C9 -39°; C8-C9-C10-C11 173°", "relative_energy_kcal_per_mol": 3.13}
{"conformer": "3", "shape": "C4-C5-C6-C7 -15°; C6-C7-C8-C9 -178°; C8-C9-C10-C11 53°", "relative_energy_kcal_per_mol": 3.42}

**CC(C)c1ccc2c(C(C)C)c[nH]c2c1**

{"conformer": "1", "shape": "C1-C2-C4-C5 116°; C7-C8-C9-C10 168°", "relative_energy_kcal_per_mol": 0.00}
{"conformer": "2", "shape": "C1-C2-C4-C5 -62°; C7-C8-C9-C10 -62°", "relative_energy_kcal_per_mol": 0.25}
{"conformer": "3", "shape": "C1-C2-C4-C5 150°; C7-C8-C9-C10 -62°", "relative_energy_kcal_per_mol": 0.61}

**C#Cc1cccc(/C=C\CSC)c1**

{"conformer": "1", "shape": "C6-C7-C8-C9 132°; C8-C9-C10-S11 -110°; C9-C10-S11-C12 67°", "relative_energy_kcal_per_mol": 0.00}
{"conformer": "2", "shape": "C6-C7-C8-C9 -50°; C8-C9-C10-S11 -110°; C9-C10-S11-C12 67°", "relative_energy_kcal_per_mol": 0.05}
{"conformer": "3", "shape": "C6-C7-C8-C9 -144°; C8-C9-C10-S11 -102°; C9-C10-S11-C12 -178°", "relative_energy_kcal_per_mol": 0.30}
{"conformer": "4", "shape": "C6-C7-C8-C9 39°; C8-C9-C10-S11 -103°; C9-C10-S11-C12 -176°", "relative_energy_kcal_per_mol": 0.41}
{"conformer": "5", "shape": "C6-C7-C8-C9 -42°; C8-C9-C10-S11 100°; C9-C10-S11-C12 60°", "relative_energy_kcal_per_mol": 0.92}